# Computed enthalpies of isomers (isolated molecules, 298.15 K, ±0.5 kcal/mol)

## C7H13NO3

| isomer | ΔH relative to the lowest isomer listed (kcal/mol) |
| --- | --- |
| COC(=O)[C@@H]1CCC[C@H](O)N1 | 9.4 |
| CO[C@@H]1CCC[C@@H](C(=O)O)N1 | 9.2 |
| CON1CCC(C(=O)O)CC1 | 42.7 |
| CC(=O)O[C@@H]1CCC[C@H](O)N1 | 0.0 |
| COCCOCOCCC#N | 54.3 |
| O=C(O)[C@@H]1CCC[C@H](CO)N1 | 3.9 |

## C17H24F2N2

| isomer | ΔH relative to the lowest isomer listed (kcal/mol) |
| --- | --- |
| Cc1ccc(CCC[C@@]23CNCC[C@@H]2NC3)c(C(F)F)c1 | 0.0 |
| Cc1ccc(CCC[C@@]23CNCC[C@H]2NC3)c(C(F)F)c1 | 13.7 |

## C12H14FN

| isomer | ΔH relative to the lowest isomer listed (kcal/mol) |
| --- | --- |
| NC/C=C/[C@@H]1C[C@@H]1c1ccc(F)cc1 | 38.4 |
| CC(C)(C)c1cccc2cc(F)[nH]c12 | 0.0 |
| Fc1ccc(N2C[C@@H]2C2CCC2)cc1 | 49.2 |
| CN(C)CC=C=Cc1ccc(F)cc1 | 51.6 |
| CC(C)(C)c1ccc2c(F)c[nH]c2c1 | 2.4 |
| C=C[C@@H](N/C=C\F)c1ccc(C)cc1 | 35.6 |